# Deprotonation enthalpies (calculated, isolated molecules, 298.15 K, ±0.5 kcal/mol)

## O=C(CC1CC1)NCC(F)(F)F

{"ion_formed": "O=C(CC1CC1)[N-]CC(F)(F)F", "atom": "N", "deprotonation_enthalpy_kcal_per_mol": 347.8}
{"ion_formed": "O=C([CH-]C1CC1)NCC(F)(F)F", "atom": "C", "deprotonation_enthalpy_kcal_per_mol": 366.8}

## C#CC1CN(Cl)CCO1

{"ion_formed": "[C-]#CC1CN(Cl)CCO1", "atom": "C", "deprotonation_enthalpy_kcal_per_mol": 370.2}